Conformers, computed (gas phase, atoms numbered as in the SMILES, hydrogens last, machine-learned potential, ±0.4 kJ/mol):

CC(C)(C)[C@H]1CC(=O)N(Cc2ccccc2)C1

| conformer | shape | ΔE (kJ/mol) |
| --- | --- | --- |
| 1 | C1-C2-C5-C6 -179°; C7-N9-C10-C11 96°; N9-C10-C11-C12 -68° | 0.00 |
| 2 | C1-C2-C5-C6 63°; C7-N9-C10-C11 96°; N9-C10-C11-C12 -67° | 0.03 |
| 3 | C1-C2-C5-C6 63°; C7-N9-C10-C11 110°; N9-C10-C11-C12 107° | 0.37 |
| 4 | C1-C2-C5-C6 -60°; C7-N9-C10-C11 -120°; N9-C10-C11-C12 60° | 1.77 |
| 5 | C1-C2-C5-C6 61°; C7-N9-C10-C11 -100°; N9-C10-C11-C12 -112° | 2.91 |

CC(C)(C)[C@H]1CC(=O)N(F)C1

| conformer | shape | ΔE (kJ/mol) |
| --- | --- | --- |
| 1 | C1-C2-C5-C6 178° | 0.00 |
| 2 | C1-C2-C5-C6 178° | 4.68 |

CC(C)(C)[C@H]1CC(=O)N(O)C1

| conformer | shape | ΔE (kJ/mol) |
| --- | --- | --- |
| 1 | C1-C2-C5-C6 179°; C7-N9-O10-H24 -9°; hydrogen bond O10-H···O8 2.07 Å | 0.00 |
| 2 | C1-C2-C5-C6 -60°; C7-N9-O10-H24 8°; hydrogen bond O10-H···O8 2.07 Å | 3.36 |

CC(C)(C)[C@H]1CC(=O)N(S(C)(=O)=O)C1

| conformer | shape | ΔE (kJ/mol) |
| --- | --- | --- |
| 1 | C1-C2-C5-C6 -58°; C7-N9-S10-C11 -65° | 0.00 |
| 2 | C1-C2-C5-C6 63°; C7-N9-S10-C11 57° | 1.60 |
| 3 | C1-C2-C5-C6 178°; C7-N9-S10-C11 61° | 1.92 |